# Bond dissociation enthalpies (computed, gas phase, 298.15 K, ±2 kJ/mol)

## NCc1cncc(CO)c1

bond  radicals formed                              bond dissociation enthalpy (kJ/mol)
C-H   NCc1[c]c(CO)cnc1 + [H] (hydrogen atom)       470
C-H   NCc1cn[c]c(CO)c1 + [H] (hydrogen atom)       448
C-H   NCc1[c]ncc(CO)c1 + [H] (hydrogen atom)       446
O-H   NCc1cncc(C[O])c1 + [H] (hydrogen atom)       440
N-H   [NH]Cc1cncc(CO)c1 + [H] (hydrogen atom)      420
C-C   NCc1c[c]cnc1 + [CH2]O                        414
C-C   [CH2]N + OCc1c[c]cnc1                        399
C-H   NCc1cncc([CH]O)c1 + [H] (hydrogen atom)      348
C-O   [CH2]c1cncc(CN)c1 + [OH] (hydroxyl radical)  339
C-H   N[CH]c1cncc(CO)c1 + [H] (hydrogen atom)      336
C-N   [NH2] (amino radical) + [CH2]c1cncc(CO)c1    306

## Cn1cccc1

bond  radicals formed                       bond dissociation enthalpy (kJ/mol)
C-H   Cn1[c]ccc1 + [H] (hydrogen atom)      501
C-H   Cn1c[c]cc1 + [H] (hydrogen atom)      499
C-H   [CH2]n1cccc1 + [H] (hydrogen atom)    390
C-N   [CH3] (methyl radical) + C1=C[N]C=C1  330

## CC(=O)CC#CCC(C)(C)C

bond  radicals formed                                  bond dissociation enthalpy (kJ/mol)
C-C   [C]#CCC(C)=O + [CH2]C(C)(C)C                     531
C-C   [CH2]C(C)=O + [C]#CCC(C)(C)C                     494
C-H   [CH2]C(C)(C)CC#CCC(C)=O + [H] (hydrogen atom)    429
C-H   [CH2]C(=O)CC#CCC(C)(C)C + [H] (hydrogen atom)    402
C-H   CC(=O)CC#C[CH]C(C)(C)C + [H] (hydrogen atom)     376
C-C   C[C](C)CC#CCC(C)=O + [CH3] (methyl radical)      372
C-C   [CH3] (methyl radical) + CC(C)(C)CC#CC[C]=O      357
C-H   CC(=O)[CH]C#CCC(C)(C)C + [H] (hydrogen atom)     345
C-C   [CH2]C#CCC(C)=O + C[C](C)C (tert-butyl radical)  322
C-C   C[C]=O (acetyl radical) + [CH2]C#CCC(C)(C)C      299